# Geometry (calculated, isolated molecules, Å, at the energy minimum)

31
C10H19NO
H -3.951 1.962 -2.279
O -2.024 0.976 -0.823
C 1.492 0.050 1.251
H 0.845 -0.039 2.134
H 1.571 -0.837 -0.684
C -0.474 -0.770 -0.081
H 0.703 -2.489 1.530
H 3.459 -2.434 0.730
H 1.695 2.205 1.416
H -2.011 0.475 -2.821
H -0.133 0.725 -1.584
H 2.767 -2.589 2.336
C 0.990 -0.972 0.239
C -4.006 0.888 -2.109
C 2.693 -2.043 1.397
N 1.361 -2.272 0.790
H 1.995 1.555 -0.187
C -0.661 0.650 -0.621
H -4.498 0.423 -2.962
C -2.621 0.317 -1.923
H -0.717 1.693 1.232
H -0.816 -1.511 -0.804
H -0.232 2.684 -0.133
C -0.104 1.704 0.327
H -1.076 -0.878 0.827
C 1.360 1.455 0.698
H -2.676 -0.761 -1.745
C 2.870 -0.508 1.589
H 3.199 -0.250 2.594
H -4.609 0.711 -1.221
H 3.611 -0.120 0.888

Structure: CCO[C@H]1CC[C@@H]2CCN[C@H]2C1